Geometry, calculated (gas phase, Å, at the energy minimum)

O=Cc1cc2cnc(/N=N/c3c[nH]cn3)cc2cc1O, C13H9N5O2:

29
C13H9N5O2
C -2.265 -0.979 0.865
H 5.605 4.334 0.818
N 4.640 4.071 0.890
O -4.975 -4.041 -0.353
C 2.746 3.029 0.720
C -3.935 -3.824 -0.956
C 3.654 4.776 1.520
N 2.498 4.173 1.437
H -4.827 -2.797 0.915
H 0.483 -2.107 -2.657
O -4.292 -2.074 1.293
H 3.845 5.711 2.015
C -1.836 -2.637 -1.358
C 0.302 -1.469 -1.797
C 0.983 0.235 -0.457
H -0.216 0.829 1.197
N 2.043 1.158 -0.232
C -0.884 -1.656 -1.042
C 4.074 2.944 0.369
H -1.679 -3.285 -2.213
H 4.622 2.204 -0.183
N 1.216 -0.574 -1.524
H -3.670 -4.430 -1.836
C -3.191 -1.941 0.539
C -0.118 0.154 0.360
C -2.973 -2.788 -0.592
H -2.441 -0.346 1.723
C -1.103 -0.819 0.083
N 1.694 2.148 0.457

Rotational constants (GHz): 1.290, 0.121, 0.111

OCCN1CCNC1, C5H12N2O:

20
C5H12N2O
H -1.175 0.512 1.919
C -0.509 -1.198 -0.982
C 1.174 -0.068 0.078
H 1.993 -1.993 0.758
H -1.453 2.958 0.645
H 0.024 -2.750 0.156
O -1.426 1.441 1.992
N 0.420 -2.248 -0.627
H 2.405 -1.575 -0.901
H -0.277 -0.838 -1.996
H -1.540 -1.545 -0.959
C -0.872 2.060 0.849
H 1.500 0.332 1.037
H 0.162 2.367 1.041
H -0.446 1.594 -1.216
C -0.921 1.122 -0.342
H 1.572 0.580 -0.716
C 1.618 -1.529 -0.151
N -0.285 -0.138 0.002
H -1.964 0.917 -0.588

Rotational constants (GHz): 4.392, 1.219, 1.150

N#C[C@@](N)(C=O)Cc1ccco1, C8H8N2O2:

20
C8H8N2O2
N 1.233 -0.336 1.614
H 1.631 1.967 -1.142
C -0.131 -0.273 -2.750
H 1.608 -0.381 0.673
O -0.772 -0.207 -1.551
C 0.939 1.223 -1.495
C -0.106 0.714 -0.795
N -1.275 0.222 3.879
H 1.493 -1.206 2.064
C -0.775 0.029 2.854
H -0.542 -0.961 -3.464
C -0.885 -1.551 1.044
H 1.595 0.734 -3.597
H -1.694 1.011 0.581
C 0.920 0.580 -2.775
C -0.608 0.913 0.585
O -0.261 -2.552 0.819
H -0.185 1.827 0.997
C -0.205 -0.249 1.523
H -1.981 -1.503 0.936

Rotational constants (GHz): 1.930, 0.632, 0.568

CS(=O)(=O)N1CC[C@@H](O)C1, C5H11NO3S:

21
C5H11NO3S
H -1.198 1.873 2.658
H -1.709 -0.879 0.010
H 1.216 -2.361 0.901
O -2.440 1.674 0.124
N -0.355 0.630 -0.649
C -0.738 1.149 1.991
S -1.031 1.725 0.344
H 2.338 -1.239 -0.990
H -1.437 -0.818 -1.734
C 1.353 -0.853 -1.250
H 1.564 0.677 0.268
H 0.332 1.100 2.169
C 0.218 -1.651 -0.619
H 0.038 -2.608 -1.110
H 1.250 -0.875 -2.336
C -0.961 -0.708 -0.761
O 0.426 -1.831 0.778
C 1.115 0.557 -0.719
H -1.192 0.170 2.115
O -0.289 2.934 0.179
H 1.499 1.336 -1.371

Rotational constants (GHz): 2.176, 0.886, 0.831

CC[C@@H]1CNCN1, C5H12N2:

19
C5H12N2
H -0.151 -0.680 -3.325
H -0.957 1.791 0.502
H -1.055 -1.174 0.263
H 1.704 1.329 0.722
C -0.145 -1.013 -2.288
N 0.170 1.014 2.081
H 0.842 -1.411 -2.060
C 1.352 0.529 1.374
H -1.481 0.515 -1.556
H -0.022 0.378 2.846
C -0.431 -0.289 0.123
H -1.844 0.677 1.541
H -0.868 -1.824 -2.194
H 0.935 -1.434 1.123
N 0.950 -0.607 0.541
C -0.881 0.863 1.071
C -0.483 0.125 -1.339
H 2.151 0.257 2.058
H 0.215 0.954 -1.483

Rotational constants (GHz): 5.610, 1.799, 1.536

C/C=C/c1ccnc(N(C(C)=O)C(=O)c2nnno2)n1, C11H10N6O3:

30
C11H10N6O3
H -0.728 2.941 2.227
C 0.840 -1.851 -1.009
N -2.172 -0.071 -1.233
N -0.181 0.554 -0.078
H 1.238 3.456 3.556
C -0.150 2.202 1.685
H -3.886 0.959 -0.763
C 1.872 2.723 3.061
H 1.680 1.244 1.428
N 0.081 -2.305 2.454
N -0.142 -1.138 -1.663
C -2.222 1.652 0.417
H 1.199 -2.408 -4.002
C 0.130 -2.408 -3.810
O 1.749 -2.439 -1.541
H -2.782 2.387 0.975
H -0.102 -3.290 -3.220
H -0.409 -2.420 -4.752
N -0.353 -2.307 1.144
C -0.880 -0.146 -0.952
N 1.275 -1.961 2.554
H 2.741 3.235 2.648
C 1.136 1.994 1.990
C -0.863 1.454 0.651
C 0.694 -1.929 0.482
C -2.831 0.862 -0.545
C -0.253 -1.145 -3.100
H 2.243 2.021 3.809
O 1.751 -1.701 1.235
O -0.673 -0.166 -3.650

Rotational constants (GHz): 0.460, 0.313, 0.234